Bond lengths and angles (calculated, gas phase, atoms numbered as in the SMILES, hydrogens last):

O=S(=O)(c1cc([C@H](O)c2cn[nH]c2)ccn1)C1CCC1

bond: length (Å)
- O1=S2: 1.433
- S2=O3: 1.438
- S2-C4: 1.784
- C4:C5: 1.382
- C5:C6: 1.394
- C6-C7: 1.512
- C7-O8: 1.420
- C7-C9: 1.495
- C9:C10: 1.414
- C10:N11: 1.326
- N11:N12: 1.344
- N12:C13: 1.350
- C6:C14: 1.387
- C14:C15: 1.394
- C15:N16: 1.332
- S2-C17: 1.764
- C17-C18: 1.541
- C18-C19: 1.546
- C19-C20: 1.546
- N16:C4: 1.332
- C20-C17: 1.545
- C13:C9: 1.378
- C5-H21: 1.081
- C7-H22: 1.096
- O8-H23: 0.959
- C10-H24: 1.077
- N12-H25: 1.002
- C13-H26: 1.076
- C14-H27: 1.079
- C15-H28: 1.082
- C17-H29: 1.087
- C18-H30: 1.089
- C18-H31: 1.086
- C19-H32: 1.088
- C19-H33: 1.086
- C20-H34: 1.085
- C20-H35: 1.089

angle: value (degrees)
- O1-S2-O3: 119.6
- O1-S2-C4: 109.0
- O1-S2-C17: 108.7
- O3-S2-C4: 106.6
- O3-S2-C17: 109.2
- C4-S2-C17: 102.4
- S2-C4-C5: 119.3
- S2-C4-N16: 115.4
- C5-C4-N16: 125.4
- C4-C5-C6: 117.8
- C5-C6-C7: 119.6
- C5-C6-C14: 118.0
- C7-C6-C14: 122.4
- C6-C7-O8: 107.7

O=S(=O)(c1cc(/N=N/[C@H]2CCCO2)ccn1)C1CCNCC1

bond: length (Å)
- O1=S2: 1.438
- S2=O3: 1.433
- S2-C4: 1.791
- C4:C5: 1.383
- C5:C6: 1.393
- C6-N7: 1.433
- N7=N8: 1.242
- N8-C9: 1.475
- C9-C10: 1.520
- C10-C11: 1.527
- C11-C12: 1.526
- C12-O13: 1.439
- C6:C14: 1.386
- C14:C15: 1.392
- C15:N16: 1.332
- S2-C17: 1.788
- C17-C18: 1.532
- C18-C19: 1.520
- C19-N20: 1.461
- N20-C21: 1.461
- C21-C22: 1.523
- N16:C4: 1.333
- C22-C17: 1.530
- O13-C9: 1.399
- C5-H23: 1.079
- C9-H24: 1.089
- C10-H25: 1.088
- C10-H26: 1.089
- C11-H27: 1.087
- C11-H28: 1.088
- C12-H29: 1.090
- C12-H30: 1.088
- C14-H31: 1.080
- C15-H32: 1.081
- C17-H33: 1.091
- C18-H34: 1.091
- C18-H35: 1.089
- C19-H36: 1.089
- C19-H37: 1.098
- N20-H38: 1.010
- C21-H39: 1.095
- C21-H40: 1.090
- C22-H41: 1.091
- C22-H42: 1.092

angle: value (degrees)
- O1-S2-O3: 119.5
- O1-S2-C4: 106.3
- O1-S2-C17: 111.2
- O3-S2-C4: 107.9
- O3-S2-C17: 108.1
- C4-S2-C17: 102.4
- S2-C4-C5: 118.6
- S2-C4-N16: 115.8
- C5-C4-N16: 125.6
- C4-C5-C6: 116.5
- C5-C6-N7: 123.7
- C5-C6-C14: 119.4
- N7-C6-C14: 116.8
- C6-N7-N8: 113.2

O=S(=O)(c1cc2c([nH]1)CCC2)[C@H]1SC[C@H](Cl)[C@@H]1CCO

bond: length (Å)
- O1=S2: 1.428
- S2=O3: 1.447
- S2-C4: 1.721
- C4:C5: 1.387
- C5:C6: 1.411
- C6:C7: 1.375
- C7:N8: 1.354
- C7-C9: 1.491
- C9-C10: 1.553
- C10-C11: 1.553
- S2-C12: 1.796
- C12-S13: 1.816
- S13-C14: 1.815
- C14-C15: 1.513
- C15-Cl16: 1.787
- C15-C17: 1.532
- C17-C18: 1.525
- C18-C19: 1.528
- C19-O20: 1.415
- N8:C4: 1.382
- C17-C12: 1.539
- C11-C6: 1.501
- C5-H21: 1.076
- N8-H22: 1.006
- C9-H23: 1.092
- C9-H24: 1.089
- C10-H25: 1.089
- C10-H26: 1.088
- C11-H27: 1.092
- C11-H28: 1.089
- C12-H29: 1.091
- C14-H30: 1.088
- C14-H31: 1.087
- C15-H32: 1.088
- C17-H33: 1.089
- C18-H34: 1.094
- C18-H35: 1.089
- C19-H36: 1.089
- C19-H37: 1.094
- O20-H38: 0.964

angle: value (degrees)
- O1-S2-O3: 120.9
- O1-S2-C4: 110.0
- O1-S2-C12: 107.8
- O3-S2-C4: 106.5
- O3-S2-C12: 104.6
- C4-S2-C12: 106.2
- S2-C4-C5: 130.2
- S2-C4-N8: 119.7
- C5-C4-N8: 109.4
- C4-C5-C6: 105.7
- C5-C6-C7: 107.9
- C5-C6-C11: 141.7
- C7-C6-C11: 110.2
- C6-C7-N8: 109.4

O=S(=O)(c1cc2c([nH]1)CCC2)[C@H]1SC[C@@H](Cl)[C@H]1CCO

bond: length (Å)
- O1=S2: 1.441
- S2=O3: 1.432
- S2-C4: 1.723
- C4:C5: 1.387
- C5:C6: 1.410
- C6:C7: 1.375
- C7:N8: 1.353
- C7-C9: 1.491
- C9-C10: 1.553
- C10-C11: 1.553
- S2-C12: 1.815
- C12-S13: 1.817
- S13-C14: 1.815
- C14-C15: 1.515
- C15-Cl16: 1.785
- C15-C17: 1.527
- C17-C18: 1.530
- C18-C19: 1.524
- C19-O20: 1.414
- N8:C4: 1.377
- C17-C12: 1.549
- C11-C6: 1.500
- C5-H21: 1.077
- N8-H22: 1.006
- C9-H23: 1.089
- C9-H24: 1.092
- C10-H25: 1.089
- C10-H26: 1.088
- C11-H27: 1.092
- C11-H28: 1.089
- C12-H29: 1.089
- C14-H30: 1.090
- C14-H31: 1.086
- C15-H32: 1.088
- C17-H33: 1.097
- C18-H34: 1.089
- C18-H35: 1.093
- C19-H36: 1.091
- C19-H37: 1.094
- O20-H38: 0.966

angle: value (degrees)
- O1-S2-O3: 120.2
- O1-S2-C4: 107.8
- O1-S2-C12: 105.9
- O3-S2-C4: 107.2
- O3-S2-C12: 111.1
- C4-S2-C12: 103.2
- S2-C4-C5: 130.3
- S2-C4-N8: 120.2
- C5-C4-N8: 109.5
- C4-C5-C6: 105.6
- C5-C6-C7: 107.8
- C5-C6-C11: 141.8
- C7-C6-C11: 110.4
- C6-C7-N8: 109.4

O=S(=O)(c1cc2c([nH]1)CCC2)[C@H]1SC[C@@H](Cl)[C@@H]1CCO

bond: length (Å)
- O1=S2: 1.429
- S2=O3: 1.445
- S2-C4: 1.719
- C4:C5: 1.388
- C5:C6: 1.408
- C6:C7: 1.376
- C7:N8: 1.352
- C7-C9: 1.491
- C9-C10: 1.553
- C10-C11: 1.553
- S2-C12: 1.799
- C12-S13: 1.819
- S13-C14: 1.815
- C14-C15: 1.512
- C15-Cl16: 1.789
- C15-C17: 1.524
- C17-C18: 1.535
- C18-C19: 1.521
- C19-O20: 1.424
- N8:C4: 1.383
- C17-C12: 1.536
- C11-C6: 1.500
- C5-H21: 1.076
- N8-H22: 1.017
- C9-H23: 1.089
- C9-H24: 1.092
- C10-H25: 1.088
- C10-H26: 1.090
- C11-H27: 1.089
- C11-H28: 1.092
- C12-H29: 1.092
- C14-H30: 1.087
- C14-H31: 1.089
- C15-H32: 1.089
- C17-H33: 1.093
- C18-H34: 1.091
- C18-H35: 1.092
- C19-H36: 1.092
- C19-H37: 1.089
- O20-H38: 0.967

angle: value (degrees)
- O1-S2-O3: 119.9
- O1-S2-C4: 108.7
- O1-S2-C12: 106.9
- O3-S2-C4: 108.7
- O3-S2-C12: 105.3
- C4-S2-C12: 106.5
- S2-C4-C5: 127.7
- S2-C4-N8: 122.6
- C5-C4-N8: 109.7
- C4-C5-C6: 105.6
- C5-C6-C7: 107.7
- C5-C6-C11: 141.8
- C7-C6-C11: 110.4
- C6-C7-N8: 109.9